## Calculated conformers (isolated molecules, atoms numbered as in the SMILES, hydrogens last, ±0.1 kcal/mol)

### C=C(C)C[C@@H](F)[Si](C)(C)C

conformer	shape	energy above the lowest (kcal/mol)
1	C1-C2-C4-C5 -117°; C2-C4-C5-F6 -71°; C4-C5-Si7-C8 169°	0.00
2	C1-C2-C4-C5 113°; C2-C4-C5-F6 71°; C4-C5-Si7-C8 -176°	0.31
3	C1-C2-C4-C5 -4°; C2-C4-C5-F6 67°; C4-C5-Si7-C8 -58°	0.57
4	C1-C2-C4-C5 -18°; C2-C4-C5-F6 165°; C4-C5-Si7-C8 -173°	1.58
5	C1-C2-C4-C5 72°; C2-C4-C5-F6 -68°; C4-C5-Si7-C8 175°	2.04

### C=C(C)C[C@@H](F)c1ccc([N+](=O)[O-])cc1

conformer	shape	energy above the lowest (kcal/mol)
1	C1-C2-C4-C5 109°; C2-C4-C5-F6 172°; C4-C5-C7-C8 88°; C9-C10-N11-O12 179°	0.00
2	C1-C2-C4-C5 -79°; C2-C4-C5-F6 179°; C4-C5-C7-C8 96°; C9-C10-N11-O12 -1°	0.02
3	C1-C2-C4-C5 -110°; C2-C4-C5-F6 -70°; C4-C5-C7-C8 72°; C9-C10-N11-O12 179°	0.29
4	C1-C2-C4-C5 -113°; C2-C4-C5-F6 62°; C4-C5-C7-C8 -96°; C9-C10-N11-O12 0°	0.39
5	C1-C2-C4-C5 106°; C2-C4-C5-F6 68°; C4-C5-C7-C8 -97°; C9-C10-N11-O12 -2°	0.42

### C=C(C)CCF

conformer	shape	energy above the lowest (kcal/mol)
1	C1-C2-C4-C5 0°; C2-C4-C5-F6 -179°	0.00
2	C1-C2-C4-C5 -114°; C2-C4-C5-F6 -72°	0.01
3	C1-C2-C4-C5 113°; C2-C4-C5-F6 -62°	0.09

### C=C[C@@H](F)CC(C)=O

conformer	shape	energy above the lowest (kcal/mol)
1	C1-C2-C3-F4 -4°; C2-C3-C5-C6 70°; C3-C5-C6-C7 -175°	0.00
2	C1-C2-C3-F4 -3°; C2-C3-C5-C6 176°; C3-C5-C6-C7 108°	0.33
3	C1-C2-C3-F4 133°; C2-C3-C5-C6 74°; C3-C5-C6-C7 -161°	0.45

### C=C[C@@H](F)CS

conformer	shape	energy above the lowest (kcal/mol)
1	C1-C2-C3-F4 127°; C2-C3-C5-S6 71°; C3-C5-S6-H13 -61°	0.00
2	C1-C2-C3-F4 -5°; C2-C3-C5-S6 175°; C3-C5-S6-H13 58°	0.06
3	C1-C2-C3-F4 122°; C2-C3-C5-S6 -58°; C3-C5-S6-H13 -61°	0.54
4	C1-C2-C3-F4 -6°; C2-C3-C5-S6 67°; C3-C5-S6-H13 -75°	0.58
5	C1-C2-C3-F4 1°; C2-C3-C5-S6 -59°; C3-C5-S6-H13 -57°	1.01

### C=C[C@@H](F)C[N+](=O)[O-]

conformer	shape	energy above the lowest (kcal/mol)
1	C1-C2-C3-F4 -5°; C2-C3-C5-N6 174°; C3-C5-N6-O7 -52°	0.00
2	C1-C2-C3-F4 125°; C2-C3-C5-N6 178°; C3-C5-N6-O7 130°	0.18
3	C1-C2-C3-F4 130°; C2-C3-C5-N6 64°; C3-C5-N6-O7 60°	0.43
4	C1-C2-C3-F4 -4°; C2-C3-C5-N6 61°; C3-C5-N6-O7 50°	0.96
5	C1-C2-C3-F4 -125°; C2-C3-C5-N6 75°; C3-C5-N6-O7 50°	1.51